## Geometry, calculated (gas phase, Å, at the energy minimum)

26
C8H13NO4
H -4.193 0.431 0.649
H 0.290 1.733 -0.677
N 0.439 -1.428 0.188
H 2.598 -0.256 -0.897
O -2.587 0.431 -0.667
H 0.684 0.310 1.395
C -0.625 -0.914 -0.646
C -3.642 1.120 0.016
H -4.280 1.521 -0.763
H -3.234 1.918 0.630
H 0.083 -2.030 0.919
O -1.735 -0.076 1.344
H 3.755 -0.696 2.748
C -0.029 -0.087 -1.786
C 1.268 -0.390 0.776
H -1.155 -1.766 -1.078
O 3.234 -0.216 2.093
C 1.949 0.412 -0.326
H 0.553 -0.767 -2.409
H 2.567 1.192 0.113
O 2.108 -2.149 2.195
C 2.229 -1.043 1.739
H 1.349 1.549 -2.064
C 0.883 1.006 -1.241
H -0.827 0.334 -2.394
C -1.682 -0.141 0.142
SMILES: COC(=O)[C@H]1CCC[C@H](C(=O)O)N1